# Bonds broken and formed, computed (gas phase, 298.15 K, bond dissociation enthalpies in kcal/mol, ±0.5 kcal/mol)

CC(=O)CC=CCCN + C (methane) -> CCN (ethylamine) + CC=CCC(C)=O; broken C-C in CC(=O)CC=CCCN 69.4, C-H in C (methane) 104.7; formed C-C in CCN (ethylamine) 82.5, C-H in CC=CCC(C)=O 87.3; ΔH 174.1 - 169.8 = 4.3 kcal/mol

CC(C)CC=CCCN + OO (hydrogen peroxide) -> NCCC=CO + CC(C)CO; broken C-C in CC(C)CC=CCCN 101.2, O-O in OO (hydrogen peroxide) 50.1; formed C-O in NCCC=CO 113.2, C-O in CC(C)CO 94.4; ΔH 151.3 - 207.6 = -56.3 kcal/mol